# Calculated bond dissociation enthalpies (gas phase, 298.15 K, some bonds left out, from a machine-learned potential, ±0.5 kcal/mol)

## OCC1=CCCC1CF

bond	radicals formed	bond dissociation enthalpy (kcal/mol)
C-O	[OH] + [CH2]C1=CCCC1CF	80.4
C-C	[CH2]O + FCC1[C]=CCC1	102.6
C-C	OCC1=CCC[CH]1 + [CH2]F	78.5
C-F	[CH2]C1CCC=C1CO + [F]	114.0
O-H	[O]CC1=CCCC1CF + [H]	106.1
C-H	O[CH]C1=CCCC1CF + [H]	80.8
C-H	OCC1=[C]CCC1CF + [H]	114.1
C-H	OCC1=C[CH]CC1CF + [H]	84.8
C-H	OCC1=CC[CH]C1CF + [H]	97.3
C-H	OCC1=CCC[C]1CF + [H]	85.8
C-H	OCC1=CCCC1[CH]F + [H]	100.3

## OCC1=CCCC1F

bond	radicals formed	bond dissociation enthalpy (kcal/mol)
C-O	[OH] + [CH2]C1=CCCC1F	80.0
C-C	[CH2]O + FC1[C]=CCC1	103.0
C-F	OCC1=CCC[CH]1 + [F]	100.9
O-H	[O]CC1=CCCC1F + [H]	105.4
C-H	O[CH]C1=CCCC1F + [H]	81.0
C-H	OCC1=[C]CCC1F + [H]	113.8
C-H	OCC1=C[CH]CC1F + [H]	85.1
C-H	OCC1=CC[CH]C1F + [H]	98.3
C-H	OCC1=CCC[C]1F + [H]	88.5

## OCC1C=CCC1

bond	radicals formed	bond dissociation enthalpy (kcal/mol)
C-O	[OH] + [CH2]C1C=CCC1	95.5
C-C	[CH2]O + [CH]1C=CCC1	71.9
O-H	[O]CC1C=CCC1 + [H]	105.7
C-H	O[CH]C1C=CCC1 + [H]	95.0
C-H	OC[C]1C=CCC1 + [H]	84.0
C-H	OCC1[C]=CCC1 + [H]	113.6
C-H	OCC1C=[C]CC1 + [H]	113.4
C-H	OCC1C=C[CH]C1 + [H]	84.4
C-H	OCC1[CH]CC=C1 + [H]	97.7

## SC1=CCCC1

bond	radicals formed	bond dissociation enthalpy (kcal/mol)
C-S	[SH] + [C]1=CCCC1	91.0
S-H	[S]C1=CCCC1 + [H]	78.8
C-H	SC1=[C]CCC1 + [H]	114.6
C-H	SC1=CC[CH]C1 + [H]	97.0
C-H	SC1=CCC[CH]1 + [H]	85.6

## SC1CCC=C1C1CC1

bond	radicals formed	bond dissociation enthalpy (kcal/mol)
C-S	[SH] + [CH]1CCC=C1C1CC1	60.5
C-C	SC1[C]=CCC1 + [CH]1CC1	115.8
S-H	[S]C1CCC=C1C1CC1 + [H]	86.9
C-H	S[C]1CCC=C1C1CC1 + [H]	81.3
C-H	SC1[CH]CC=C1C1CC1 + [H]	96.2
C-H	SC1C[CH]C=C1C1CC1 + [H]	83.7
C-H	SC1CC[C]=C1C1CC1 + [H]	113.7
C-H	SC1CCC=C1[C]1CC1 + [H]	95.6
C-H	SC1CCC=C1C1[CH]C1 + [H]	108.7

## C#CCc1cnn[nH]1

bond	radicals formed	bond dissociation enthalpy (kcal/mol)
C-C	[C]#C + [CH2]c1cnn[nH]1	112.4
C-C	C#C[CH2] + [c]1cnn[nH]1	100.2
C-H	[C]#CCc1cnn[nH]1 + [H]	133.8
C-H	C#C[CH]c1cnn[nH]1 + [H]	79.8
C-H	C#CCc1[c]nn[nH]1 + [H]	119.6
N-H	C#CCC1=CN=N[N]1 + [H]	105.4